Bonds broken and formed (calculated, gas phase, 298.15 K, bond dissociation enthalpies in kJ/mol, machine-learned potential, ±2 kJ/mol):

OB(O)Cc1cnon1 + ClCl -> Cl + OB(O)C(Cl)c1cnon1; broken H-C in OB(O)Cc1cnon1 365.7, Cl-Cl in ClCl 242.0; formed H-Cl in Cl 431.1, C-Cl in OB(O)C(Cl)c1cnon1 283.0; ΔH 607.7 - 714.1 = -106.4 kJ/mol

CCCCCC[N+](=O)[O-] + BrBr -> Br + CC(Br)CCCC[N+](=O)[O-]; broken H-C in CCCCCC[N+](=O)[O-] 413.6, Br-Br in BrBr 192.5; formed H-Br in Br 364.7, C-Br in CC(Br)CCCC[N+](=O)[O-] 299.1; ΔH 606.1 - 663.8 = -57.7 kJ/mol

C#CCCCC(N)=O + O -> C#CO + CCCC(N)=O; broken C-C in C#CCCCC(N)=O 528.8, O-H in O 496.4; formed C-O in C#CO 512.3, C-H in CCCC(N)=O 425.3; ΔH 1025.2 - 937.6 = 87.6 kJ/mol

C#CCC(=O)OCCC + C -> CC + C#CCC(=O)OCC; broken C-C in C#CCC(=O)OCCC 379.7, C-H in C 438.0; formed C-C in CC 376.5, C-H in C#CCC(=O)OCC 430.3; ΔH 817.7 - 806.8 = 10.9 kJ/mol

CC(=O)COC(=O)c1cccc(O)c1 + [H][H] -> Oc1ccccc1 + CC(=O)COC=O; broken C-C in CC(=O)COC(=O)c1cccc(O)c1 456.7, H-H in [H][H] 435.4; formed C-H in Oc1ccccc1 471.2, C-H in CC(=O)COC=O 419.6; ΔH 892.1 - 890.8 = 1.3 kJ/mol